## Electron affinities of radicals, calculated (isolated molecules, 298.15 K, from a machine-learned potential, ±2 kJ/mol)

| radical | anion | electron affinity (kJ/mol) |
| --- | --- | --- |
| CCC([CH]C=O)C(C)C | CCC([CH-]C=O)C(C)C | 178.9 |
| CCCS[CH]C(=O)O | CCCS[CH-]C(=O)O | 180.4 |
| COCN(C)C(=O)[CH]c1ccccc1 | COCN(C)C(=O)[CH-]c1ccccc1 | 199.9 |
| [CH2]C(=O)CP(=O)(OC)OC | [CH2-]C(=O)CP(=O)(OC)OC | 215.1 |
| NC(=O)c1cccc(OCC[O])c1 | NC(=O)c1cccc(OCC[O-])c1 | 240.3 |
| O=C1C=CC=C[C]1Br | O=c1cccc[c-]1Br | 253.2 |
| [CH2]C(=O)NCNS(=O)(=O)c1cccc(C(N)=O)c1 | [CH2-]C(=O)NCNS(=O)(=O)c1cccc(C(N)=O)c1 | 275.2 |
| COP(=O)([CH]C(C)=O)OC | COP(=O)([CH-]C(C)=O)OC | 277.2 |
| [NH]C(=O)c1cccc(OCCO)c1 | [NH-]C(=O)c1cccc(OCCO)c1 | 305.9 |
| [C]#CC=CBr | [C-]#CC=CBr | 325.5 |
| CC(=O)NCNS(=O)(=O)c1cccc(C([NH])=O)c1 | CC(=O)NCNS(=O)(=O)c1cccc(C([NH-])=O)c1 | 368.7 |
| CC(=O)NC[N]S(=O)(=O)c1cccc(C(N)=O)c1 | CC(=O)NC[N-]S(=O)(=O)c1cccc(C(N)=O)c1 | 372.1 |
| CC(=O)[N]CNS(=O)(=O)c1cccc(C(N)=O)c1 | CC(=O)[N-]CNS(=O)(=O)c1cccc(C(N)=O)c1 | 383.4 |